Tautomers (calculated, isolated molecules, 298.15 K, ±0.014 to 0.04 eV)

{"tautomer_a": "COCOC(O)=CC(C)(C)C", "tautomer_b": "COCOC(=O)CC(C)(C)C", "delta_h_a_to_b_ev": -1.127, "delta_g_a_to_b_ev": -1.117, "b_at_equilibrium": ">99"}
{"tautomer_a": "OC1=C(Cl)CCO1", "tautomer_b": "O=C1OCCC1Cl", "delta_h_a_to_b_ev": -1.002, "delta_g_a_to_b_ev": -0.981, "b_at_equilibrium": ">99"}
{"tautomer_a": "CC(C)(C)C1CC(=C(O)O)C(=O)O1", "tautomer_b": "CC(C)(C)C1CC(C(=O)O)C(=O)O1", "delta_h_a_to_b_ev": -0.425, "delta_g_a_to_b_ev": -0.435, "b_at_equilibrium": ">99"}
{"tautomer_a": "CC(C)(C)C1CC(C(=O)O)=C(O)O1", "tautomer_b": "CC(C)(C)C1CC(C(=O)O)C(=O)O1", "delta_h_a_to_b_ev": -0.396, "delta_g_a_to_b_ev": -0.403, "b_at_equilibrium": ">99"}
{"tautomer_a": "NN=C1C=CC(C(=O)NC2CCNC3CC3C2)N=C1Cl", "tautomer_b": "NNc1ccc(C(=O)NC2CCNC3CC3C2)nc1Cl", "delta_h_a_to_b_ev": -0.875, "delta_g_a_to_b_ev": -0.871, "b_at_equilibrium": ">99"}
{"tautomer_a": "N=NC1=C(Cl)NC(C(O)=NC2CCNC3CC3C2)C=C1", "tautomer_b": "NNc1ccc(C(=O)NC2CCNC3CC3C2)nc1Cl", "delta_h_a_to_b_ev": -2.055, "delta_g_a_to_b_ev": -2.060, "b_at_equilibrium": ">99"}
{"tautomer_a": "NN=C1C=CC(C(O)=NC2CCNC3CC3C2)N=C1Cl", "tautomer_b": "NNc1ccc(C(=O)NC2CCNC3CC3C2)nc1Cl", "delta_h_a_to_b_ev": -1.646, "delta_g_a_to_b_ev": -1.652, "b_at_equilibrium": ">99"}
{"tautomer_a": "N=NC1=C(Cl)NC(C(=O)NC2CCNC3CC3C2)C=C1", "tautomer_b": "NNc1ccc(C(=O)NC2CCNC3CC3C2)nc1Cl", "delta_h_a_to_b_ev": -1.408, "delta_g_a_to_b_ev": -1.409, "b_at_equilibrium": ">99"}
{"tautomer_a": "CC1C=C(O)N(CO)C1", "tautomer_b": "CC1CC(=O)N(CO)C1", "delta_h_a_to_b_ev": -1.202, "delta_g_a_to_b_ev": -1.231, "b_at_equilibrium": ">99"}
{"tautomer_a": "NCN1CC(N)C=C1O", "tautomer_b": "NCN1CC(N)CC1=O", "delta_h_a_to_b_ev": -1.042, "delta_g_a_to_b_ev": -1.081, "b_at_equilibrium": ">99"}